Heats of reaction, calculated (isolated molecules, 298.15 K, machine-learned potential, ±2 kJ/mol):

| reaction | type | heat of reaction (kJ/mol) |
| --- | --- | --- |
| CS(=O)CCC#N + chlorine, ClCl ⇌ CS(=O)CC(Cl)C#N + hydrogen chloride, Cl | chlorination of a saturated carbon | -96.5 |
| CS(=O)CCC#N + chlorine, ClCl ⇌ CS(=O)C(Cl)CC#N + hydrogen chloride, Cl | chlorination of a saturated carbon | -112.3 |
| FC(F)c1nnc[nH]1 + chlorine, ClCl ⇌ FC(F)c1nnc(Cl)[nH]1 + hydrogen chloride, Cl | chlorination of the aromatic ring | -105.9 |
| FC(F)c1nnc[nH]1 + methane, C ⇌ Cc1nnc[nH]1 + FCF | exchange of groups with methane | 9.1 |
| FC(F)(F)c1cnoc1 + methane, C ⇌ Cc1cnoc1 + fluoroform, FC(F)F | exchange of groups with methane | 8.8 |
| FC(F)(F)c1cnoc1 + nitric acid, O[N+](=O)[O-] ⇌ O=[N+]([O-])c1oncc1C(F)(F)F + water, O | nitration of the aromatic ring with nitric acid | -68.6 |
| N#CC1C=CC=C1 + hydrogen chloride, Cl ⇌ N#CC1C=CC(Cl)C1 | addition of hydrogen chloride to the C=C bond | -52.6 |
| N#CC1C=CC=C1 + chlorine, ClCl ⇌ N#CC1(Cl)C=CC=C1 + hydrogen chloride, Cl | chlorination of a saturated carbon | -94.0 |